Tautomeric equilibria, calculated (gas phase, 298.15 K, machine-learned potential, ±1.2 kJ/mol)

tautomer A	tautomer B	ΔH (A to B) (kJ/mol)	ΔG (A to B) (kJ/mol)
COCCC=N	COCC=CN	3	5